# Computed conformers (gas phase, atoms numbered as in the SMILES, hydrogens last, from a machine-learned potential, ±0.4 kJ/mol)

## C=C(C)/C=C\C(O)O

conformer	shape	relative energy (kJ/mol)
1	C1-C2-C4-C5 -42°; C4-C5-C6-O7 91°; C5-C6-O7-H17 51°; C5-C6-O8-H18 179°	0.00
2	C1-C2-C4-C5 175°; C4-C5-C6-O7 165°; C5-C6-O7-H17 179°; C5-C6-O8-H18 -46°	0.48
3	C1-C2-C4-C5 45°; C4-C5-C6-O7 136°; C5-C6-O7-H17 57°; C5-C6-O8-H18 -177°	2.72
4	C1-C2-C4-C5 -178°; C4-C5-C6-O7 85°; C5-C6-O7-H17 176°; C5-C6-O8-H18 -56°	5.61
5	C1-C2-C4-C5 -52°; C4-C5-C6-O7 -34°; C5-C6-O7-H17 53°; C5-C6-O8-H18 174°	6.09

## O=C(NC1CCCCC1)N[C@@H]1CCCC[C@@H]1Oc1ccccc1

conformer	shape	relative energy (kJ/mol)
1	O1-C2-N3-C4 172°; C2-N3-C4-C5 92°; O1-C2-N10-C11 6°; C2-N10-C11-C12 -163°; C15-C16-O17-C18 139°; N3 on C4 axial; N10 on C11 equatorial; O17 on C16 axial	0.00
2	O1-C2-N3-C4 -170°; C2-N3-C4-C5 68°; O1-C2-N10-C11 19°; C2-N10-C11-C12 -169°; C15-C16-O17-C18 86°; N3 on C4 axial; N10 on C11 equatorial; O17 on C16 axial	0.56
3	O1-C2-N3-C4 -10°; C2-N3-C4-C5 81°; O1-C2-N10-C11 -13°; C2-N10-C11-C12 -75°; C15-C16-O17-C18 76°; N3 on C4 axial; N10 on C11 equatorial; O17 on C16 axial	4.21
4	O1-C2-N3-C4 13°; C2-N3-C4-C5 -161°; O1-C2-N10-C11 16°; C2-N10-C11-C12 -83°; C15-C16-O17-C18 169°; N3 on C4 equatorial; N10 on C11 axial; O17 on C16 equatorial	7.74

## CO[C@@H]1CNCO[C@@]1(C=O)NC(=O)c1ccccc1

conformer	shape	relative energy (kJ/mol)
1	C1-O2-C3-C4 -85°; O7-C8-C9-O10 134°; O7-C8-N11-C12 75°; C8-N11-C12-O13 -1°; N11-C12-C14-C15 21°; hydrogen bond N11-H···O10 2.06 Å	0.00
2	C1-O2-C3-C4 -93°; O7-C8-C9-O10 108°; O7-C8-N11-C12 65°; C8-N11-C12-O13 5°; N11-C12-C14-C15 163°; O2 on C3 equatorial; C9 on C8 axial; N11 on C8 equatorial	3.98
3	C1-O2-C3-C4 -87°; O7-C8-C9-O10 21°; O7-C8-N11-C12 -177°; C8-N11-C12-O13 -8°; N11-C12-C14-C15 -158°; O2 on C3 axial; C9 on C8 equatorial; N11 on C8 axial	7.54
4	C1-O2-C3-C4 -73°; O7-C8-C9-O10 -31°; O7-C8-N11-C12 -77°; C8-N11-C12-O13 -11°; N11-C12-C14-C15 -158°; O2 on C3 equatorial; C9 on C8 axial; N11 on C8 equatorial	20.31
5	C1-O2-C3-C4 -75°; O7-C8-C9-O10 113°; O7-C8-N11-C12 62°; C8-N11-C12-O13 3°; N11-C12-C14-C15 -21°	23.20

## CO[C@@H]1CNCO[C@]1(C=O)NC(=O)c1ccccc1

conformer	shape	relative energy (kJ/mol)
1	C1-O2-C3-C4 -89°; O7-C8-C9-O10 97°; O7-C8-N11-C12 167°; C8-N11-C12-O13 -10°; N11-C12-C14-C15 19°; O2 on C3 axial; C9 on C8 axial; N11 on C8 equatorial	0.00
2	C1-O2-C3-C4 -113°; O7-C8-C9-O10 122°; O7-C8-N11-C12 57°; C8-N11-C12-O13 -3°; N11-C12-C14-C15 19°; O2 on C3 equatorial; C9 on C8 equatorial; N11 on C8 axial	7.33
3	C1-O2-C3-C4 -150°; O7-C8-C9-O10 101°; O7-C8-N11-C12 149°; C8-N11-C12-O13 -12°; N11-C12-C14-C15 23°; O2 on C3 equatorial; C9 on C8 equatorial; N11 on C8 axial	12.93
4	C1-O2-C3-C4 50°; O7-C8-C9-O10 162°; O7-C8-N11-C12 81°; C8-N11-C12-O13 4°; N11-C12-C14-C15 -159°; O2 on C3 axial; C9 on C8 axial; N11 on C8 equatorial; hydrogen bond N11-H···O2 2.10 Å	13.43
5	C1-O2-C3-C4 47°; O7-C8-C9-O10 161°; O7-C8-N11-C12 78°; C8-N11-C12-O13 4°; N11-C12-C14-C15 159°; O2 on C3 axial; C9 on C8 axial; N11 on C8 equatorial	13.75

## CC(C)COB(O)O

conformer	shape	relative energy (kJ/mol)
1	C1-C2-C4-O5 -175°; C2-C4-O5-B6 -179°; C4-O5-B6-O7 -179°; O5-B6-O7-H18 0°; O5-B6-O8-H19 -180°	0.00
2	C1-C2-C4-O5 -63°; C2-C4-O5-B6 147°; C4-O5-B6-O7 180°; O5-B6-O7-H18 0°; O5-B6-O8-H19 -179°	0.26
3	C1-C2-C4-O5 63°; C2-C4-O5-B6 -179°; C4-O5-B6-O7 0°; O5-B6-O7-H18 180°; O5-B6-O8-H19 0°	1.29

## COC(=O)N(C[C@@H](F)C(C)(C)c1c(C)nsc1N)C(F)F

conformer	shape	relative energy (kJ/mol)
1	C1-O2-C3-O4 -3°; O2-C3-N5-C6 175°; C3-N5-C6-C7 107°; N5-C6-C7-F8 171°; C6-C7-C9-C10 -59°; hydrogen bond N18-H···O4 2.23 Å	0.00
2	C1-O2-C3-O4 3°; O2-C3-N5-C6 -5°; C3-N5-C6-C7 122°; N5-C6-C7-F8 174°; C6-C7-C9-C10 -158°	0.76
3	C1-O2-C3-O4 -2°; O2-C3-N5-C6 177°; C3-N5-C6-C7 84°; N5-C6-C7-F8 61°; C6-C7-C9-C10 -67°; hydrogen bond N18-H···O4 1.98 Å	7.44
4	C1-O2-C3-O4 -3°; O2-C3-N5-C6 -9°; C3-N5-C6-C7 -87°; N5-C6-C7-F8 45°; C6-C7-C9-C10 -74°	11.65
5	C1-O2-C3-O4 0°; O2-C3-N5-C6 174°; C3-N5-C6-C7 85°; N5-C6-C7-F8 -75°; C6-C7-C9-C10 -172°	17.10